Vibrations, computed (isolated molecules, harmonic):

**O=S(=O)(c1cscn1)[C@H]1CN(C(F)(F)F)CCC[C@H]1B(O)O, C10H14BF3N2O4S2**

Frequencies (harmonic, cm-1): 21, 30, 39, 59, 63, 74, 88, 96, 127, 159, 170, 189, 209, 225, 237, 276, 287, 313, 332, 344, 347, 398, 422, 436, 453, 468, 482, 492, 538, 564, 594, 604, 622, 634, 641, 652, 680, 689, 702, 763, 772, 785, 813, 834, 845, 850, 870, 892, 928, 945, 966, 989, 1022, 1040, 1060, 1075, 1084, 1103, 1114, 1129, 1138, 1174, 1182, 1207, 1238, 1244, 1248, 1278, 1282, 1303, 1316, 1334, 1341, 1346, 1360, 1384, 1397, 1409, 1419, 1422, 1441, 1449, 1454, 1489, 1493, 1506, 1512, 1529, 2997, 3012, 3041, 3054, 3054, 3077, 3089, 3105, 3110, 3143, 3235, 3268, 3790, 3839
Zero-point energy: 695.9 kJ/mol
Entropy at 298.15 K (vibrations below 60 cm^-1 counted as 60): 624.0 J/(mol K)
Rotational constants (GHz): 0.321, 0.234, 0.157

**O=S(=O)(c1n[nH]c(B(O)O)n1)c1ncns1, C4H4BN5O4S2**

Frequencies (harmonic, cm-1): 19, 28, 40, 76, 87, 120, 142, 179, 196, 260, 283, 331, 342, 375, 418, 482, 536, 536, 576, 607, 617, 633, 635, 667, 672, 693, 742, 764, 791, 885, 928, 1003, 1010, 1038, 1058, 1097, 1178, 1194, 1205, 1227, 1296, 1325, 1364, 1369, 1420, 1422, 1450, 1491, 1506, 1581, 3240, 3646, 3829, 3858
Zero-point energy: 313.8 kJ/mol
Entropy at 298.15 K (vibrations below 60 cm^-1 counted as 60): 508.6 J/(mol K)
Rotational constants (GHz): 0.735, 0.277, 0.239